**Reaction thermochemistry, computed (gas phase, 298.15 K, ±0.8 kcal/mol)**

| reaction | reaction enthalpy (kcal/mol) |
| --- | --- |
| CC(=O)C1CCCCC1C(C)=O + [H][H] = CC(=O)C1CCCCC1C(C)O | -12.0 |
| CC(=O)C1CCCCC1C(C)=O + CN = CN=C(C)C1CCCCC1C(C)=O + O | -0.8 |
| CC(=O)C1CCCCC1C(C)=O + NO = CC(=O)C1CCCCC1C(C)=NO + O | -10.2 |
| CC(=O)C1CCCCC1C(C)=O + C#N = CC(=O)C1CCCCC1C(C)(O)C#N | -9.1 |
| CC(=O)C1CCCCC1C(C)=O + CO = COC(C)(O)C1CCCCC1C(C)=O | -7.2 |
| CC(=O)C1CCCCC1C(C)=O + ClCl = CC(=O)C1CCCC(Cl)C1C(C)=O + Cl | -31.3 |
| CC(=O)C1CCCCC1C(C)=O + O = CC(=O)C1CCCCC1C(C)(O)O | -3.8 |
| CC(=O)C1CCCCC1C(C)=O + C = CC(=O)C1CCCCC1C + CC=O | 11.0 |
| CC(=O)OC(=N)CC(=O)O + C = CC + N=C(CC(=O)O)OC=O | 12.2 |
| CC(=O)OC(=N)CC(=O)O + ClCl = CC(=O)OC(=N)C(Cl)C(=O)O + Cl | -21.6 |
| CC(=O)OC(=N)CC(=O)O + [H][H] = CC(=O)OC(N)CC(=O)O | -24.2 |
| CC(=O)OC(=N)CC(=O)O + CN = CNC(=O)CC(=N)OC(C)=O + O | -8.2 |
| CC(=O)OC(=N)CC(=O)O + O = CC(=O)O + N=C(O)CC(=O)O | -6.0 |
| CC(=O)OC(=N)CC(=O)O = CC(=N)OC(C)=O + O=C=O | -8.1 |
| CC(=O)OC(=N)CC(=O)O + ClCl = N=C(CC(=O)O)OC(=O)CCl + Cl | -21.2 |
| CC(=O)OC(=N)CC(=O)O + CO = COC(=O)CC(=N)OC(C)=O + O | -3.8 |
| NCC1CN(C(=O)CCO)CCCC(O)(S)C1 + ClCl = NCC1CN(C(=O)CCO)C(Cl)CCC(O)(S)C1 + Cl | -26.1 |
| NCC1CN(C(=O)CCO)CCCC(O)(S)C1 = NCC1CN(C(=O)CC=O)CCCC(O)(S)C1 + [H][H] | 22.7 |
| NCC1CN(C(=O)CCO)CCCC(O)(S)C1 + ClCl = NCC1(Cl)CN(C(=O)CCO)CCCC(O)(S)C1 + Cl | -25.5 |
| NCC1CN(C(=O)CCO)CCCC(O)(S)C1 + C = CC1CN(C(=O)CCO)CCCC(O)(S)C1 + CN | 8.9 |
| NCC1CN(C(=O)CCO)CCCC(O)(S)C1 + C = CCC(=O)N1CCCC(O)(S)CC(CN)C1 + CO | 10.1 |
| NCC1CN(C(=O)CCO)CCCC(O)(S)C1 = C=CC(=O)N1CCCC(O)(S)CC(CN)C1 + O | 12.3 |
| NCC1CN(C(=O)CCO)CCCC(O)(S)C1 = NCC1C=C(S)CCCN(C(=O)CCO)C1 + O | 9.5 |
| Nc1cccc(NCC2CCCCC2)c1 + ClCl = Nc1cccc(NCC2CCC(Cl)CC2)c1 + Cl | -32.3 |
| Nc1cccc(NCC2CCCCC2)c1 + C = CC1CCCCC1 + CNc1cccc(N)c1 | 4.6 |
| Nc1cccc(NCC2CCCCC2)c1 + ClCl = Nc1ccc(Cl)c(NCC2CCCCC2)c1 + Cl | -30.5 |
| Nc1cccc(NCC2CCCCC2)c1 + ClCl = Nc1cccc(NC(Cl)C2CCCCC2)c1 + Cl | -34.7 |
| Nc1cccc(NCC2CCCCC2)c1 + ClCl = Nc1cccc(NCC2CCCCC2)c1Cl + Cl | -31.5 |
| Nc1cccc(NCC2CCCCC2)c1 + O[N+](=O)[O-] = Nc1ccc([N+](=O)[O-])c(NCC2CCCCC2)c1 + O | -35.3 |